Geometry and vibrations, computed (isolated molecules, Å, at the energy minimum)

C=C[C@H](CO)O/C=C\C(=O)O, C7H10O4:

21
C7H10O4
C 0.6817 -0.7310 2.0930
H 1.8600 -0.4086 3.8112
H 1.7337 1.7651 -2.2855
C 0.0350 0.5483 -2.9379
H 1.6839 1.0845 0.0546
C 1.0106 1.0367 -1.9574
C 1.0110 0.6441 -0.6756
H 0.8537 1.0298 3.2351
O 0.2161 -0.3386 -0.2418
O -0.9536 -0.1144 -2.7236
H 0.9971 -1.7596 1.9600
O -2.4459 -0.5027 0.0379
C 1.1605 0.0010 3.0976
O 0.3494 0.9708 -4.1825
H -1.3451 -2.0588 0.8614
H -1.9551 -0.4960 -0.7955
H -0.5331 0.8385 1.2877
C -1.5940 -1.0058 1.0345
H -2.1155 -0.9273 1.9868
H -0.3494 0.6364 -4.7586
C -0.3009 -0.2123 1.0987

Harmonic vibrations (cm^-1): 37, 44, 64, 80, 138, 160, 219, 232, 303, 347, 360, 412, 478, 543, 564, 606, 615, 681, 756, 762, 822, 857, 951, 960, 963, 976, 1021, 1061, 1102, 1112, 1146, 1172, 1184, 1249, 1292, 1296, 1319, 1339, 1360, 1403, 1444, 1467, 1472, 1505, 1688, 1695, 1782, 3008, 3054, 3109, 3142, 3145, 3164, 3237, 3241, 3719, 3773
Zero-point energy: 105.3 kcal/mol
Entropy at 298.15 K (vibrations below 60 cm^-1 counted as 60): 450.6 J/(mol K)
Rotational constants (GHz): 1.980, 0.619, 0.489

CC(=O)O/C=C(\O)CCC(=O)O, C7H10O5:

22
C7H10O5
H -0.8414 -1.8250 0.7501
H 2.3179 -0.2693 0.9384
O 0.0850 -1.6558 0.5516
O 4.2573 0.5711 -0.8105
H 1.7335 1.1747 0.1346
O 3.9446 -0.6281 -2.6752
H -5.1251 0.9084 1.2896
C 1.6593 0.0892 0.1464
C -3.0325 0.9156 0.9649
H -4.2219 -0.2747 2.2632
H 4.8582 -0.3418 -2.7974
C 0.2588 -0.3069 0.4535
H -4.4868 -0.5817 0.5517
O -2.9073 2.0951 0.7893
C -4.3065 0.1987 1.2873
O -1.9978 0.0356 0.8968
C 2.1212 -0.4838 -1.1866
H -0.6573 1.6288 0.5389
C -0.7411 0.5597 0.6087
H 1.4920 -0.1308 -2.0052
H 2.0496 -1.5713 -1.1922
C 3.5405 -0.1076 -1.4980

Harmonic vibrations (cm^-1): 21, 33, 38, 57, 68, 100, 127, 148, 207, 284, 301, 348, 444, 460, 484, 524, 585, 598, 619, 647, 653, 691, 767, 795, 889, 920, 972, 1004, 1040, 1070, 1077, 1130, 1160, 1185, 1200, 1263, 1285, 1311, 1338, 1363, 1408, 1412, 1441, 1470, 1481, 1485, 1489, 1765, 1817, 1820, 3059, 3068, 3068, 3105, 3127, 3144, 3186, 3277, 3775, 3804
Zero-point energy: 107.8 kcal/mol
Entropy at 298.15 K (vibrations below 60 cm^-1 counted as 60): 490.5 J/(mol K)
Rotational constants (GHz): 2.688, 0.299, 0.287

CS(=O)(=O)[C@H]1CCO1, C4H8O3S:

16
C4H8O3S
H 0.0142 -1.1504 -2.4481
S -0.9488 0.7531 0.4836
H 2.1107 0.6249 -1.0836
H -0.1244 0.6039 -2.1503
O -0.1488 1.9077 0.1901
H -0.8181 -1.5315 -0.1244
C -0.1879 -0.6637 -0.3178
H 0.2988 0.2319 2.3967
C 1.6521 -0.3558 -1.1821
C -0.7590 0.3731 2.1945
C 0.2286 -0.3432 -1.7561
H -1.3358 -0.5178 2.4265
H -1.1467 1.2312 2.7383
O 1.1595 -0.8263 0.1070
O -2.3416 0.7345 0.1385
H 2.3471 -1.0716 -1.6129

Harmonic vibrations (cm^-1): 76, 110, 175, 185, 235, 287, 330, 385, 508, 518, 686, 779, 783, 860, 938, 962, 972, 972, 1020, 1069, 1093, 1170, 1182, 1222, 1264, 1272, 1302, 1347, 1359, 1374, 1458, 1467, 1489, 1528, 3063, 3080, 3088, 3110, 3141, 3170, 3176, 3180
Zero-point energy: 79.2 kcal/mol
Entropy at 298.15 K (vibrations below 60 cm^-1 counted as 60): 375.2 J/(mol K)
Rotational constants (GHz): 3.231, 1.473, 1.343

FC(F)(F)[C@H]1CC[C@@H]2OCN[C@H]2C1, C8H12F3NO:

25
C8H12F3NO
H -0.0025 -1.3419 1.2372
H 3.1913 1.9228 0.0014
C -0.8774 -1.0560 -0.7259
C -1.7634 -2.2744 -0.6348
N 2.3260 0.2427 0.9089
H 2.9396 2.0680 1.7609
C -0.8255 1.4878 -0.5098
H 2.0938 -0.0054 1.8646
F -2.7917 -2.2085 -1.4908
C 0.2990 1.2768 0.4711
H -2.1587 0.1448 0.5177
H 0.9285 -2.0725 -0.0739
C 1.1318 0.0722 0.0866
C 0.3364 -1.2032 0.2070
C -1.6909 0.2217 -0.4665
H -1.4254 2.3604 -0.2554
O 1.2553 2.3168 0.5532
H -2.4953 0.2906 -1.1970
H -0.4141 1.6453 -1.5092
F -2.2838 -2.4308 0.5910
C 2.5275 1.6820 0.8307
F -1.0903 -3.3972 -0.9194
H -0.5173 -1.0406 -1.7582
H -0.1350 1.0946 1.4669
H 1.4421 0.2039 -0.9566

Harmonic vibrations (cm^-1): 63, 78, 124, 153, 210, 227, 265, 310, 316, 363, 415, 460, 476, 538, 566, 588, 620, 711, 720, 806, 857, 864, 890, 920, 942, 961, 1003, 1020, 1045, 1083, 1119, 1129, 1131, 1155, 1172, 1191, 1194, 1219, 1232, 1263, 1274, 1305, 1316, 1317, 1340, 1357, 1377, 1385, 1393, 1415, 1426, 1431, 1474, 1498, 1505, 1512, 1541, 2941, 3009, 3039, 3043, 3048, 3055, 3061, 3105, 3110, 3114, 3115, 3495
Zero-point energy: 129.2 kcal/mol
Entropy at 298.15 K (vibrations below 60 cm^-1 counted as 60): 432.8 J/(mol K)
Rotational constants (GHz): 1.859, 0.445, 0.393

FC(F)(F)[C@H]1CC[C@@H]2OCN[C@@H]2C1, C8H12F3NO:

25
C8H12F3NO
H 1.8040 -1.1092 0.8174
C -0.7849 -0.2923 -1.3815
H 0.5965 2.0462 -0.8067
C -0.0572 1.6953 -0.0040
F 2.7299 2.0472 0.7428
F 1.3825 2.5436 2.3490
N -0.6408 -2.0202 0.1904
H -1.8782 0.5796 0.2365
C 1.8529 1.5274 1.6130
C -1.7273 -2.3011 -0.7198
C 0.7382 0.7800 0.9236
C 1.2935 -0.4152 0.1508
H -1.8549 1.5586 -1.2113
C -1.2366 0.9224 -0.5792
H 2.0335 -0.0427 -0.5603
H -1.4801 -3.1707 -1.3301
H 0.7156 -1.8218 -1.3480
H -2.6589 -2.4761 -0.1864
F 2.5454 0.7342 2.4410
H -0.4064 2.5738 0.5366
C 0.2255 -1.1645 -0.6261
H -0.3961 0.0198 -2.3528
O -1.8844 -1.1717 -1.6009
H -0.9986 -1.4825 0.9716
H 0.0870 0.4401 1.7342

Harmonic vibrations (cm^-1): 62, 74, 108, 154, 203, 212, 263, 298, 337, 366, 405, 462, 484, 561, 573, 619, 666, 723, 739, 785, 834, 873, 890, 914, 931, 937, 999, 1016, 1042, 1076, 1091, 1107, 1128, 1140, 1160, 1184, 1195, 1215, 1234, 1263, 1289, 1307, 1328, 1331, 1343, 1355, 1362, 1381, 1393, 1407, 1412, 1434, 1477, 1490, 1500, 1510, 1542, 3033, 3037, 3041, 3047, 3048, 3054, 3061, 3100, 3106, 3110, 3116, 3505
Zero-point energy: 129.3 kcal/mol
Entropy at 298.15 K (vibrations below 60 cm^-1 counted as 60): 434.0 J/(mol K)
Rotational constants (GHz): 1.843, 0.457, 0.418